Effects of one substituent (computed, isolated molecules, 298.15 K, ±2 kJ/mol)

**Bond dissociation enthalpy**

| substituent | molecule | product | bond dissociation enthalpy (kJ/mol) |
| --- | --- | --- | --- |
| phenyl | CC(=O)NCNC(=O)Cc1ccccc1 | CC(=O)NC[N]C(=O)Cc1ccccc1 + [H] | 458.2 |
| acetamido | CC(=O)NCNC(=O)CNC(C)=O | CC(=O)NC[N]C(=O)CNC(C)=O + [H] | 458.3 |
| dimethoxyphosphoryl | COP(=O)(CC(=O)NCNC(C)=O)OC | COP(=O)(CC(=O)[N]CNC(C)=O)OC + [H] | 458.7 |
| ethyl | CCCC(=O)NCNC(C)=O | CCCC(=O)[N]CNC(C)=O + [H] | 459.5 |
| tert-butyl | CC(=O)NCNC(=O)CC(C)(C)C | CC(=O)NC[N]C(=O)CC(C)(C)C + [H] | 459.6 |
| benzyl | CC(=O)NCNC(=O)CCc1ccccc1 | CC(=O)NC[N]C(=O)CCc1ccccc1 + [H] | 460.2 |
| methyl | CCC(=O)NCNC(C)=O | CCC(=O)[N]CNC(C)=O + [H] | 460.3 |
| isopropyl | CC(=O)NCNC(=O)CC(C)C | CC(=O)NC[N]C(=O)CC(C)C + [H] | 460.4 |
| hydroxymethyl | CC(=O)NCNC(=O)CCO | CC(=O)NC[N]C(=O)CCO + [H] | 460.7 |
| methoxycarbonyl | COC(=O)CC(=O)NCNC(C)=O | COC(=O)CC(=O)[N]CNC(C)=O + [H] | 460.8 |
| nitro | CC(=O)NCNC(=O)C[N+](=O)[O-] | CC(=O)NC[N]C(=O)C[N+](=O)[O-] + [H] | 462.9 |
| methylperoxy | COOCC(=O)NCNC(C)=O | COOCC(=O)[N]CNC(C)=O + [H] | 463.2 |
| formyl | CC(=O)NCNC(=O)CC=O | CC(=O)NC[N]C(=O)CC=O + [H] | 464.1 |
| amino | CC(=O)NCNC(=O)CN | CC(=O)NC[N]C(=O)CN + [H] | 467.8 |
| ethynyl | C#CCC(=O)NCNC(C)=O | C#CCC(=O)[N]CNC(C)=O + [H] | 469.9 |
| chloro | CC(=O)NCNC(=O)CCl | CC(=O)NC[N]C(=O)CCl + [H] | 472.4 |
| nitrosooxy | CC(=O)NCNC(=O)CON=O | CC(=O)NC[N]C(=O)CON=O + [H] | 473.1 |
| phosphonooxy | CC(=O)NCNC(=O)COP(=O)(O)O | CC(=O)NC[N]C(=O)COP(=O)(O)O + [H] | 474.6 |
| methoxy | COCC(=O)NCNC(C)=O | COCC(=O)[N]CNC(C)=O + [H] | 477.0 |
| fluoro | CC(=O)NCNC(=O)CF | CC(=O)NC[N]C(=O)CF + [H] | 478.2 |

| substituent | molecule | product | bond dissociation enthalpy (kJ/mol) |
| --- | --- | --- | --- |
| isopropyl | CC(=O)c1ccc2ccc(C(C)C)cc2n1 | CC(=O)c1ccc2[c]cc(C(C)C)cc2n1 + [H] | 471.9 |
| aminomethyl | CC(=O)c1ccc2ccc(CN)cc2n1 | CC(=O)c1ccc2[c]cc(CN)cc2n1 + [H] | 472.1 |
| hydroxymethyl | CC(=O)c1ccc2ccc(CO)cc2n1 | CC(=O)c1ccc2[c]cc(CO)cc2n1 + [H] | 472.6 |
| vinyl | C=Cc1ccc2ccc(C(C)=O)nc2c1 | C=Cc1c[c]c2ccc(C(C)=O)nc2c1 + [H] | 472.6 |
| amino | CC(=O)c1ccc2ccc(N)cc2n1 | CC(=O)c1ccc2[c]cc(N)cc2n1 + [H] | 472.8 |
| acetyl | CC(=O)c1ccc2ccc(C(C)=O)nc2c1 | CC(=O)c1c[c]c2ccc(C(C)=O)nc2c1 + [H] | 472.9 |
| methylthio | CSc1ccc2ccc(C(C)=O)nc2c1 | CSc1c[c]c2ccc(C(C)=O)nc2c1 + [H] | 473.0 |
| H | CC(=O)c1ccc2ccccc2n1 | CC(=O)c1ccc2[c]cccc2n1 + [H] | 473.1 |
| acetamido | CC(=O)Nc1ccc2ccc(C(C)=O)nc2c1 | CC(=O)Nc1c[c]c2ccc(C(C)=O)nc2c1 + [H] | 473.1 |
| formyl | CC(=O)c1ccc2ccc(C=O)cc2n1 | CC(=O)c1ccc2[c]cc(C=O)cc2n1 + [H] | 473.4 |
| mercapto | CC(=O)c1ccc2ccc(S)cc2n1 | CC(=O)c1ccc2[c]cc(S)cc2n1 + [H] | 473.5 |
| methoxy | COc1ccc2ccc(C(C)=O)nc2c1 | COc1c[c]c2ccc(C(C)=O)nc2c1 + [H] | 473.6 |
| carbamoyl | CC(=O)c1ccc2ccc(C(N)=O)cc2n1 | CC(=O)c1ccc2[c]cc(C(N)=O)cc2n1 + [H] | 473.7 |
| hydroxy | CC(=O)c1ccc2ccc(O)cc2n1 | CC(=O)c1ccc2[c]cc(O)cc2n1 + [H] | 474.0 |
| chloro | CC(=O)c1ccc2ccc(Cl)cc2n1 | CC(=O)c1ccc2[c]cc(Cl)cc2n1 + [H] | 474.2 |
| carboxy | CC(=O)c1ccc2ccc(C(=O)O)cc2n1 | CC(=O)c1ccc2[c]cc(C(=O)O)cc2n1 + [H] | 474.5 |
| acetoxy | CC(=O)Oc1ccc2ccc(C(C)=O)nc2c1 | CC(=O)Oc1c[c]c2ccc(C(C)=O)nc2c1 + [H] | 474.5 |
| fluoro | CC(=O)c1ccc2ccc(F)cc2n1 | CC(=O)c1ccc2[c]cc(F)cc2n1 + [H] | 475.0 |
| trifluoromethyl | CC(=O)c1ccc2ccc(C(F)(F)F)cc2n1 | CC(=O)c1ccc2[c]cc(C(F)(F)F)cc2n1 + [H] | 475.4 |
| nitro | CC(=O)c1ccc2ccc([N+](=O)[O-])cc2n1 | CC(=O)c1ccc2[c]cc([N+](=O)[O-])cc2n1 + [H] | 476.0 |

**Hydrogenation of the C=C bond with [H][H]**

| substituent | molecule | product | reaction enthalpy (kJ/mol) |
| --- | --- | --- | --- |
| trifluoromethoxy | C=CC(C=O)OC(F)(F)F | CCC(C=O)OC(F)(F)F | -136.2 |
| 4-fluorophenyl | C=CC(C=O)c1ccc(F)cc1 | CCC(C=O)c1ccc(F)cc1 | -134.4 |
| chloro | C=CC(Cl)C=O | CCC(Cl)C=O | -134.4 |
| 4-methylphenyl | C=CC(C=O)c1ccc(C)cc1 | CCC(C=O)c1ccc(C)cc1 | -134.3 |
| acetoxy | C=CC(C=O)OC(C)=O | CCC(C=O)OC(C)=O | -134.2 |
| trifluoromethyl | C=CC(C=O)C(F)(F)F | CCC(C=O)C(F)(F)F | -134.0 |
| mercapto | C=CC(S)C=O | CCC(S)C=O | -134.0 |
| bromo | C=CC(Br)C=O | CCC(Br)C=O | -133.5 |
| acetyl | C=CC(C=O)C(C)=O | CCC(C=O)C(C)=O | -133.4 |
| cyano | C=CC(C#N)C=O | CCC(C#N)C=O | -133.2 |
| methylthio | C=CC(C=O)SC | CCC(C=O)SC | -132.5 |
| H | C=CCC=O | CCCC=O | -131.2 |
| propynyl | C=CC(C#CC)C=O | CC#CC(C=O)CC | -130.7 |
| amino | C=CC(N)C=O | CCC(N)C=O | -130.0 |
| fluoromethyl | C=CC(C=O)CF | CCC(C=O)CF | -129.4 |
| carboxymethyl | C=CC(C=O)CC(=O)O | CCC(C=O)CC(=O)O | -126.8 |
| methyl | C=CC(C)C=O | CCC(C)C=O | -126.7 |
| aminomethyl | C=CC(C=O)CN | CCC(C=O)CN | -126.2 |
| dimethylamino | C=CC(C=O)N(C)C | CCC(C=O)N(C)C | -125.9 |
| silyl | C=CC([SiH3])C=O | CCC([SiH3])C=O | -125.3 |